**Conformers of NCc1ccc(/C=N/c2nnco2)cc1, calculated (gas phase, atoms numbered as in the SMILES, hydrogens last, from a machine-learned potential, ±0.4 kJ/mol)**

conformer	shape	relative energy (kJ/mol)
1	H16-N1-C2-C3 174°; N1-C2-C3-C4 149°; C5-C6-C7-N8 0°; C7-N8-C9-N10 -15°	0.0
2	H16-N1-C2-C3 67°; N1-C2-C3-C4 -136°; C5-C6-C7-N8 180°; C7-N8-C9-N10 0°	0.4
3	H16-N1-C2-C3 59°; N1-C2-C3-C4 94°; C5-C6-C7-N8 -179°; C7-N8-C9-N10 17°	1.3